Enthalpies of isomers, calculated (gas phase, 298.15 K, from a machine-learned potential, ±0.011 eV)

C14H15NO:

| isomer | relative enthalpy (eV) |
| --- | --- |
| C#CC[C@H](C=C)O/C=C/c1ccc(N)cc1 | 0.042 |
| C#CC[C@H](C=C)O/C=C\c1ccc(N)cc1 | 0.000 |

C3H4F3O5P:

| isomer | relative enthalpy (eV) |
| --- | --- |
| O=P(O)(O)O/C=C/OC(F)(F)F | 0.041 |
| O=P(O)(O)O/C=C\OC(F)(F)F | 0.000 |

C16H18N2O:

| isomer | relative enthalpy (eV) |
| --- | --- |
| O[C@H](c1ccccn1)[C@@H]1CCc2cccnc2CC1 | 0.032 |
| O[C@H](c1ccccn1)[C@H]1CCc2cccnc2CC1 | 0.000 |